**Computed isomers (gas phase, 298.15 K)**

C10H8F3NO2 (±0.3 kcal/mol)

isomer	relative enthalpy (kcal/mol)
O=[N+]([O-])[C@H]1C[C@H]1c1ccc(C(F)(F)F)cc1	1.4
O=[N+]([O-])[C@H]1C[C@@H]1c1ccc(C(F)(F)F)cc1	0.0

C16H25BrN4 (±0.3 kcal/mol)

isomer	relative enthalpy (kcal/mol)
Nc1nc(Br)ccc1NCN1CC[C@H]2CCCCC[C@@H]2C1	1.2
Nc1nc(Br)ccc1NCN1CC[C@H]2CCCCC[C@H]2C1	0.0

C13H15N3O2 (±0.8 kcal/mol)

isomer	relative enthalpy (kcal/mol)
C#CN1CC[C@H]([N+](=O)[O-])[C@@]1(C)Cc1ccccn1	104.0
CNc1cccc2c(C(=O)OC)ccc(NN)c12	16.0
O=C(Nc1cc[nH]c1)c1cnccc1CCCO	0.0

C13H19N3OS (±0.3 kcal/mol)

isomer	relative enthalpy (kcal/mol)
CS[C@H]1C[C@H]2CC[C@@H]2[C@H]1Nc1ccnc(NO)c1	20.7
CS[C@H]1C[C@@H]2CC[C@H]2[C@H]1Nc1ccnc(NO)c1	19.9
CS[C@H]1C[C@H]2CC[C@H]2[C@@H]1Nc1ccnc(NO)c1	2.5
CS[C@H]1C[C@@H]2CC[C@@H]2[C@H]1Nc1ccnc(NO)c1	0.0

C6H9NO4 (±0.2 kcal/mol)

isomer	relative enthalpy (kcal/mol)
N#CC[C@H](O)[C@@H](O)CC(=O)O	0.4
N#CC[C@H](O)[C@H](O)CC(=O)O	0.0

C9H12N2O2 (±0.2 kcal/mol)

isomer	relative enthalpy (kcal/mol)
CN(C)[C@H]1C(=O)N[C@H]1c1ccco1	1.1
CN(C)[C@H]1C(=O)N[C@@H]1c1ccco1	0.0

C12H17NO (±0.2 kcal/mol)

isomer	relative enthalpy (kcal/mol)
NC[C@H]1CCC[C@H](c2ccccc2)O1	3.1
NC[C@H]1CCC[C@@H](c2ccccc2)O1	0.0

C4H6N2OS (±0.4 kcal/mol)

isomer	relative enthalpy (kcal/mol)
C[S@](=O)/C=N/CC#N	49.6
CSCC(=O)C=[N+]=[N-]	38.5
N#CCSC(=O)CN	11.5
N#CCC(=O)SCN	9.4
N#CCNC(=O)CS	3.3
N#CCC(=O)NCS	0.0